Computed tautomeric equilibria (isolated molecules, 298.15 K, ±1.9 kJ/mol)

tautomer A	tautomer B	ΔH (A to B) (kJ/mol)	ΔG (A to B) (kJ/mol)
CC(=O)c1cccc(C=CCC(=O)O)c1	CC(=O)c1cccc(C=CC=C(O)O)c1	80.5	79.9
CC(=O)c1cccc(C=CCC(=O)O)c1	C=C(O)c1cccc(C=CCC(=O)O)c1	52.1	53.5
CC(=O)c1cccc(C=CCC(=O)O)c1	C=C(O)c1cccc(C=CC=C(O)O)c1	133.3	134.0
CC(=O)Nc1ncccn1	CC(O)=Nc1ncccn1	33.5	34.8
CC(=O)Nc1ncccn1	CC(=O)N=c1nccc[nH]1	47.3	47.3
CC(=O)Nc1ncccn1	C=C(O)N=c1nccc[nH]1	140.8	142.6
CC(=O)Nc1ncccn1	C=C(O)Nc1ncccn1	72.7	74.7
CC(=O)NCSCF	CC(O)=NCSCF	54.9	58.2
CC(=O)NCSCF	C=C(O)NCSCF	103.4	105.8
Sc1ccnc(Cc2ccccc2)n1	S=C1CC=NC(Cc2ccccc2)=N1	107.5	107.4
Sc1ccnc(Cc2ccccc2)n1	S=c1ccnc(Cc2ccccc2)[nH]1	-4.4	-2.9
Sc1ccnc(Cc2ccccc2)n1	S=c1cc[nH]c(Cc2ccccc2)n1	35.6	35.9
Sc1ccnc(Cc2ccccc2)n1	SC1=NC(=Cc2ccccc2)NC=C1	74.9	74.3
CCC1CC(Br)C(=O)O1	CCC1CC(Br)=C(O)O1	99.2	97.5
C=Cc1cccc(CC(N)=O)c1	C=Cc1cccc(C=C(N)O)c1	83.8	85.7
C=Cc1cccc(CC(N)=O)c1	C=Cc1cccc(CC(=N)O)c1	46.4	48.1
CC(=O)OCNS(=O)(=O)c1cccc(CN)c1	C=C(O)OCNS(=O)(=O)c1cccc(CN)c1	118.4	119.4
NCCN(C=O)CC=O	NCCN(C=O)C=CO	10.7	14.7
COc1ccc(O)nc1	COc1ccc(=O)[nH]c1	9.4	8.9
CCCC(=O)C=CCC#N	CCCC(=O)CC=CC#N	-1.7	-1.7
CCCC(=O)C=CCC#N	CCCC(O)=CC=CC#N	18.6	20.5
CCCC(=O)C=CCC#N	CCC=C(O)C=CCC#N	34.7	35.8
CCCC(=O)C=CCC#N	CCC=C(O)CC=CC#N	43.0	44.6
Nc1nc(Cc2ccccc2)co1	N=c1[nH]c(Cc2ccccc2)co1	40.5	40.2